**Computed geometry (gas phase, Å, at the energy minimum)**

30
C10H12N4O3S
H 0.670 2.626 2.021
C -1.754 -2.426 0.065
H 2.136 -1.754 0.806
C -2.408 1.058 2.142
H 1.750 1.307 1.272
C 0.028 -1.506 1.217
H 0.190 -2.829 -0.303
O -1.557 1.639 1.281
H -3.353 1.603 2.121
C 0.767 1.690 1.493
H 0.697 3.036 -4.397
H 1.784 -0.759 2.225
N 1.828 0.543 -2.466
N -0.412 -2.691 0.502
H 2.601 1.373 -4.180
O 0.834 -0.227 -0.615
O -2.173 0.111 2.837
H -2.057 -3.087 -0.742
N -0.242 2.364 -2.707
S -1.820 -0.677 -0.545
H 1.559 -2.506 2.301
C -0.274 -0.268 0.311
C -0.315 1.041 1.082
C 1.471 -1.633 1.658
C 1.791 1.406 -3.463
H -2.440 -2.519 0.903
C 0.794 0.647 -1.625
H -0.618 -1.390 2.087
N -0.220 1.503 -1.693
C 0.746 2.323 -3.588
SMILES: C=C(OC=O)[C@]1(Oc2nccnn2)SCN[C@H]1C

30
C10H12N4O3S
H 1.191 2.909 0.541
H -0.941 -4.082 0.642
O 4.101 -0.478 -0.542
C 3.031 -0.589 -0.034
C -0.065 0.417 -0.283
C -2.849 -3.253 1.240
H -3.324 -4.181 1.517
H 1.420 0.613 -3.462
N -3.047 -0.982 1.065
O 2.270 0.505 0.262
C -0.090 1.878 -0.858
C -1.795 -0.985 0.598
N 0.825 1.964 -1.973
C 1.001 0.254 0.769
H 1.686 -0.016 2.723
O -1.358 0.243 0.290
N -3.577 -2.148 1.394
H -0.505 2.817 1.031
H -0.013 3.927 -0.257
H -0.153 -0.121 2.480
S 0.257 -0.643 -1.734
H 1.777 1.931 -1.626
C -1.548 -3.194 0.760
C 0.163 2.948 0.181
H -0.317 1.000 -3.419
C 0.832 0.019 2.064
C 0.574 0.831 -2.818
H 2.554 -1.528 0.267
N -0.996 -2.034 0.435
H -1.104 1.978 -1.251
SMILES: C=C(OC=O)[C@]1(Oc2nccnn2)SCN[C@@H]1C

39
C14H20N4O
H 3.203 -2.838 -0.418
N 0.741 4.369 1.064
H 0.960 -1.533 -1.462
H 0.260 2.252 -2.802
H -1.333 -3.306 -0.553
C 2.331 -3.281 0.068
C 0.422 -2.567 1.650
H 1.808 -4.046 -1.859
H 0.643 -4.434 -0.626
H 2.676 -4.211 0.525
C 0.892 5.058 2.225
C -0.622 -1.818 0.824
H 1.922 -1.296 0.812
C -1.063 0.911 -1.872
C -0.591 4.107 0.985
C -1.442 -0.199 -1.576
C -1.180 3.375 -0.135
C 1.287 -3.631 -0.995
H 0.335 -2.217 2.680
H -2.752 -1.507 -0.907
H -1.584 -1.843 1.345
C 0.400 -2.471 -1.452
H 1.433 4.093 0.391
H 2.544 -2.403 2.006
H -2.925 2.582 -1.046
H -3.129 3.550 0.532
N -1.213 4.601 2.028
N -0.262 5.211 2.820
H 0.066 -2.647 -2.475
C -0.617 2.265 -2.160
N -1.824 -1.460 -1.301
C 1.853 -2.328 1.165
C -2.492 3.152 -0.242
C -0.854 -2.324 -0.597
H 1.837 5.418 2.590
H -0.329 -0.766 0.763
H -1.405 2.829 -2.667
O -0.198 2.991 -1.001
H 0.200 -3.638 1.672
SMILES: C=C(OCC#CNC1CCCCCC1)c1nnc[nH]1

45
C13H24N4O3S
H 0.036 -3.202 -2.557
C -0.983 -2.845 -2.689
H -0.246 4.555 -0.470
H -1.563 -3.612 -3.201
H 3.696 -3.779 0.499
C 2.267 -2.216 0.657
C 0.000 -0.439 1.229
C 0.723 0.535 0.266
H -2.607 -2.112 -1.461
H 0.118 2.870 1.788
C -0.124 1.793 -0.044
C -1.607 -2.541 -1.350
H -0.204 1.522 -2.573
H -2.277 0.978 1.594
H -1.405 3.194 0.977
H -0.584 3.717 -1.990
H -1.710 1.799 3.045
C -2.191 -1.667 1.225
N -0.983 0.989 -2.193
H 3.172 -3.462 2.178
N 0.797 2.749 -0.653
H -2.324 -1.364 2.250
C 3.417 -3.014 1.218
O 2.110 -2.010 -0.516
H 4.256 -2.333 1.354
H 0.953 0.020 -0.664
H 0.240 0.525 3.000
C 2.054 0.972 0.848
C -0.699 2.401 1.236
H -0.963 -1.959 -3.321
C 0.193 3.932 -1.246
C -1.096 -1.266 0.574
H -2.937 -2.291 0.763
N -1.271 1.393 -0.864
S 1.219 -1.619 1.980
H 1.414 2.288 -1.309
H 0.974 4.514 -1.730
H -1.931 2.157 -0.919
C -1.392 1.358 2.100
H -1.683 -3.439 -0.733
O -0.763 -1.602 -0.694
H -0.698 0.020 -2.145
H 2.031 1.401 1.866
O 3.101 0.876 0.256
N -0.532 0.218 2.419
SMILES: C=C(OCC)[C@]1(SC(C)=O)NCC[C@](NC)(NN)[C@H]1C=O

45
C13H24N4O3S
C -1.770 -1.451 -1.314
C -0.163 -2.042 0.507
O -1.020 1.935 -2.793
H 1.453 3.017 -3.577
C 0.137 1.573 -2.762
H -2.276 -2.250 0.610
H 1.793 -1.999 0.039
O -2.060 -0.596 2.312
C -0.944 -0.203 2.094
N -1.796 -0.069 -0.852
C 1.140 1.999 -3.806
H -0.268 3.464 2.277
H -2.748 -1.670 -1.740
C 0.451 3.482 1.453
C -0.730 1.796 0.284
H 0.134 4.252 0.745
H 1.131 -2.816 3.322
C -0.573 0.397 -0.291
H 2.045 -3.741 -1.395
N 0.937 -2.287 -0.417
C -0.108 -0.543 0.859
H -2.066 0.559 -1.600
C -1.500 -2.376 -0.142
H -0.443 0.481 2.803
H 2.157 2.955 2.643
H 1.014 -4.421 -0.129
H -1.013 -1.606 -2.093
C 1.852 3.736 1.950
C -1.884 2.461 0.337
H 0.314 -3.864 -1.653
H 0.657 1.996 -4.781
H 1.824 -3.482 1.998
C 1.077 -3.647 -0.908
N 1.226 -2.728 2.321
N -0.080 -2.810 1.756
S 0.839 0.498 -1.555
H 0.922 -0.282 1.107
H 2.017 1.356 -3.813
H -1.503 -3.416 -0.474
H 2.553 3.754 1.118
H -0.343 -3.772 1.572
H -2.772 2.004 -0.064
H -1.965 3.439 0.782
O 0.454 2.220 0.804
H 1.897 4.695 2.465
SMILES: C=C(OCC)[C@]1(SC(C)=O)NCC[C@](NC)(NN)[C@@H]1C=O